**Conformers of CC(=O)OCN=C=O (computed, gas phase, atoms numbered as in the SMILES, hydrogens last, ±0.4 kJ/mol)**

conformer  shape                                                 ΔE (kJ/mol)
1          C1-C2-O4-C5 -179°; C2-O4-C5-N6 76°; O4-C5-N6-C7 -78°  0.00
2          C1-C2-O4-C5 -178°; C2-O4-C5-N6 -178°; O4-C5-N6-C7 9°  6.22
3          C1-C2-O4-C5 180°; C2-O4-C5-N6 180°; O4-C5-N6-C7 180°  11.15
4          C1-C2-O4-C5 6°; C2-O4-C5-N6 78°; O4-C5-N6-C7 56°      31.79